Geometry and vibrations of CC(=O)N/C=N/C(=O)CC#N, C6H7N3O2 (computed, gas phase, Å, at the energy minimum)

Harmonic vibrations (cm^-1): 29, 40, 61, 80, 102, 117, 201, 251, 259, 295, 351, 428, 468, 488, 583, 604, 655, 661, 723, 874, 955, 971, 991, 1014, 1048, 1065, 1188, 1226, 1249, 1300, 1314, 1363, 1405, 1456, 1475, 1492, 1519, 1677, 1768, 1808, 2304, 3054, 3072, 3126, 3146, 3157, 3182, 3614
Zero-point energy: 3.608 eV
Entropy at 298.15 K (vibrations below 60 cm^-1 counted as 60): 456.4 J/(mol K)
Rotational constants (GHz): 2.113, 0.498, 0.435

18
CC(=O)N/C=N/C(=O)CC#N C6H7N3O2
C 1.65 3.15 -0.92
C 0.39 2.39 -0.65
O -0.70 2.89 -0.49
N 0.56 1.00 -0.58
C -0.45 0.14 -0.30
N -0.21 -1.11 -0.18
C -1.34 -1.91 0.04
O -2.44 -1.72 -0.43
C -1.04 -3.15 0.87
C -0.26 -2.84 2.07
N 0.34 -2.57 3.02
H 2.09 2.83 -1.86
H 1.42 4.21 -0.96
H 2.38 2.96 -0.13
H 1.48 0.61 -0.69
H -1.43 0.60 -0.19
H -1.98 -3.62 1.14
H -0.46 -3.84 0.25